# Conformers, computed (isolated molecules, atoms numbered as in the SMILES, hydrogens last, machine-learned potential, ±0.1 kcal/mol)

## CCN1CC[C@]23CCCCN[C@H]2[C@@H](Cc2ccccc2)C[C@@H]13

| conformer | shape | ΔE (kcal/mol) |
| --- | --- | --- |
| 1 | C1-C2-N3-C4 -69°; C12-C13-C14-C15 -74°; C13-C14-C15-C16 120° | 0.00 |
| 2 | C1-C2-N3-C4 -68°; C12-C13-C14-C15 -177°; C13-C14-C15-C16 -100° | 0.39 |
| 3 | C1-C2-N3-C4 -68°; C12-C13-C14-C15 -175°; C13-C14-C15-C16 -101° | 1.00 |
| 4 | C1-C2-N3-C4 -167°; C12-C13-C14-C15 -176°; C13-C14-C15-C16 -99° | 1.74 |
| 5 | C1-C2-N3-C4 69°; C12-C13-C14-C15 -71°; C13-C14-C15-C16 -57° | 1.99 |

## NC[C@H]1C[C@]2(O)CCCN[C@H]12

| conformer | shape | ΔE (kcal/mol) |
| --- | --- | --- |
| 1 | H12-N1-C2-C3 -69°; N1-C2-C3-C4 -169°; C4-C5-O6-H19 162°; C4 on C5 axial; O6 on C5 axial; C3 on C11 axial | 0.00 |
| 2 | H12-N1-C2-C3 -159°; N1-C2-C3-C4 -39°; C4-C5-O6-H19 48°; hydrogen bond O6-H···N1 1.87 Å | 0.75 |
| 3 | H12-N1-C2-C3 60°; N1-C2-C3-C4 69°; C4-C5-O6-H19 64°; C4 on C5 axial; O6 on C5 axial; C3 on C11 axial | 0.81 |
| 4 | H12-N1-C2-C3 -172°; N1-C2-C3-C4 -169°; C4-C5-O6-H19 63°; C4 on C5 axial; O6 on C5 axial; C3 on C11 axial | 0.88 |
| 5 | H12-N1-C2-C3 -79°; N1-C2-C3-C4 -55°; C4-C5-O6-H19 58°; C4 on C5 axial; O6 on C5 axial; C3 on C11 axial | 1.08 |